# Computed bonds broken and formed (isolated molecules, 298.15 K, bond dissociation enthalpies in kJ/mol, from a machine-learned potential, ±2 kJ/mol)

NCC(=O)NCC(N)=O + hydrogen bromide, Br → NC(=O)CNC(=O)CBr + ammonia, N
Broken: C-N in NCC(=O)NCC(N)=O 353.6, Br-H in hydrogen bromide, Br 364.7
Formed: C-Br in NC(=O)CNC(=O)CBr 274.8, N-H in ammonia, N 448.6
ΔH = 718.3 - 723.4 = -5.1 kJ/mol

NCC1CC(=O)N(Br)C1 + hydrogen, [H][H] → ammonia, N + CC1CC(=O)N(Br)C1
Broken: N-C in NCC1CC(=O)N(Br)C1 361.4, H-H in hydrogen, [H][H] 435.4
Formed: N-H in ammonia, N 448.6, C-H in CC1CC(=O)N(Br)C1 426.3
ΔH = 796.8 - 874.9 = -78.1 kJ/mol

CN(C)c1ccc2ccccc2n1 + hydrogen bromide, Br → CN(C)c1ccc2ccc(Br)cc2n1 + hydrogen, [H][H]
Broken: C-H in CN(C)c1ccc2ccccc2n1 470.2, Br-H in hydrogen bromide, Br 364.7
Formed: C-Br in CN(C)c1ccc2ccc(Br)cc2n1 344.1, H-H in hydrogen, [H][H] 435.4
ΔH = 834.9 - 779.5 = 55.4 kJ/mol

C=Cc1cc(F)[nH]n1 + hydrogen bromide, Br → C=Cc1cc(Br)[nH]n1 + hydrogen fluoride, F
Broken: C-F in C=Cc1cc(F)[nH]n1 535.9, Br-H in hydrogen bromide, Br 364.7
Formed: C-Br in C=Cc1cc(Br)[nH]n1 359.2, F-H in hydrogen fluoride, F 570.3
ΔH = 900.6 - 929.5 = -28.9 kJ/mol